Conformers of CC#C[C@@H]1CCC=C[C@H]1C(C)(C)C, calculated (gas phase, atoms numbered as in the SMILES, hydrogens last, ±0.4 kJ/mol):

| conformer | shape | ΔE (kJ/mol) |
| --- | --- | --- |
| 1 | C8-C9-C10-C11 -166° | 0.0 |
| 2 | C8-C9-C10-C11 -64° | 0.7 |